Calculated bonds broken and formed (isolated molecules, 298.15 K, bond dissociation enthalpies in kJ/mol, machine-learned potential, ±2 kJ/mol)

COC(=O)CC(=O)N=C[SiH3] + Cl → O=C(CC(=O)OCCl)N=C[SiH3] + [H][H]; broken C-H in COC(=O)CC(=O)N=C[SiH3] 418.6, Cl-H in Cl 431.1; formed C-Cl in O=C(CC(=O)OCCl)N=C[SiH3] 337.9, H-H in [H][H] 435.4; ΔH 849.7 - 773.3 = 76.4 kJ/mol

COC=NC(=O)Cc1ccc(C#N)cc1 + [H][H] → C=NC(=O)Cc1ccc(C#N)cc1 + CO; broken C-O in COC=NC(=O)Cc1ccc(C#N)cc1 428.4, H-H in [H][H] 435.4; formed C-H in C=NC(=O)Cc1ccc(C#N)cc1 412.2, O-H in CO 438.1; ΔH 863.8 - 850.3 = 13.5 kJ/mol